# Reaction energies (computed, isolated molecules, 298.15 K, ±0.4 to 1.2 kcal/mol)

reaction: type; heat of reaction (kcal/mol)
- Oc1ccncc1S + chlorine, ClCl ⇌ Oc1cc(Cl)ncc1S + hydrogen chloride, Cl: chlorination of the aromatic ring; -30.3
- Oc1ccncc1S + nitric acid, O[N+](=O)[O-] ⇌ O=[N+]([O-])c1nccc(O)c1S + water, O: nitration of the aromatic ring with nitric acid; -25.6
- Oc1ccncc1S + nitric acid, O[N+](=O)[O-] ⇌ O=[N+]([O-])c1cc(O)c(S)cn1 + water, O: nitration of the aromatic ring with nitric acid; -27.6
- Oc1ccncc1S + chlorine, ClCl ⇌ Oc1ccnc(Cl)c1S + hydrogen chloride, Cl: chlorination of the aromatic ring; -27.9
- CCNC[Si](C)(c1occ(CCO)c1N)C(C=O)C(C)(F)F + chlorine, ClCl ⇌ CCNC(Cl)[Si](C)(c1occ(CCO)c1N)C(C=O)C(C)(F)F + hydrogen chloride, Cl: chlorination of a saturated carbon; -35.6
- CCNC[Si](C)(c1occ(CCO)c1N)C(C=O)C(C)(F)F + nitric acid, O[N+](=O)[O-] ⇌ CCNC[Si](C)(c1oc([N+](=O)[O-])c(CCO)c1N)C(C=O)C(C)(F)F + water, O: nitration of the aromatic ring with nitric acid; -28.0
- CCNC[Si](C)(c1occ(CCO)c1N)C(C=O)C(C)(F)F + hydrogen, [H][H] ⇌ CCNC[Si](C)(c1occ(CCO)c1N)C(CO)C(C)(F)F: hydrogenation of the C=O bond; -16.0
- CCNC[Si](C)(c1occ(CCO)c1N)C(C=O)C(C)(F)F + hydrogen cyanide, C#N ⇌ CCNC[Si](C)(c1occ(CCO)c1N)C(C(O)C#N)C(C)(F)F: addition of hydrogen cyanide to the carbonyl group; -9.8
- CCNC[Si](C)(c1occ(CCO)c1N)C(C=O)C(C)(F)F + methylamine, CN ⇌ CCNC[Si](C)(c1occ(CCO)c1N)C(C=NC)C(C)(F)F + water, O: imine formation with methylamine; -6.2
- CCNC[Si](C)(c1occ(CCO)c1N)C(C=O)C(C)(F)F + methane, C ⇌ ethane, CC + CCNC[Si](C)(c1occ(CCO)c1N)C(C=O)C(F)F: exchange of groups with methane; 8.9
- CCNC[Si](C)(c1occ(CCO)c1N)C(C=O)C(C)(F)F + methane, C ⇌ CC(C)(F)F + CCNC[Si](C)(CC=O)c1occ(CCO)c1N: exchange of groups with methane; -0.8
- CCNC[Si](C)(c1occ(CCO)c1N)C(C=O)C(C)(F)F + water, O ⇌ CCNC[Si](C)(c1occ(CCO)c1N)C(C(O)O)C(C)(F)F: hydration of the carbonyl group; -7.8
- C=CCCCCBr ⇌ C=CCCC=C + hydrogen bromide, Br: loss of hydrogen bromide; 17.3
- C=CCCCCBr + water, O ⇌ CC(O)CCCCBr: addition of water to the C=C bond; -11.7
- C=CCCCCBr + hydrogen chloride, Cl ⇌ ClCCCCCCBr: addition of hydrogen chloride to the C=C bond; -14.7
- C=CCCCCBr + methane, C ⇌ ethylene, C=C + CCCCCBr: exchange of groups with methane; 5.3
- C=CCCCCBr + hydrogen bromide, Br ⇌ CC(Br)CCCCBr: addition of hydrogen bromide to the C=C bond; -19.6
- C=CCCCCBr + ammonia, N ⇌ C=CCCCCN + hydrogen bromide, Br: exchange of bromine for amino; 6.4
- C=CCCCCBr + hydrogen bromide, Br ⇌ BrCCCCCCBr: addition of hydrogen bromide to the C=C bond; -16.8
- C=CCCCCBr + hydrogen chloride, Cl ⇌ C=CCCCCCl + hydrogen bromide, Br: exchange of bromine for chlorine; 2.3
- CC(C)CC(=O)SCOc1ccccc1 + methane, C ⇌ CC(=O)SCOc1ccccc1 + isobutane, CC(C)C: exchange of groups with methane; 2.6
- CC(C)CC(=O)SCOc1ccccc1 + chlorine, ClCl ⇌ CC(C)C(Cl)C(=O)SCOc1ccccc1 + hydrogen chloride, Cl: chlorination of a saturated carbon; -26.4
- CC(C)CC(=O)SCOc1ccccc1 + methane, C ⇌ propane, CCC + CCC(=O)SCOc1ccccc1: exchange of groups with methane; 6.6
- CC(C)CC(=O)SCOc1ccccc1 + nitric acid, O[N+](=O)[O-] ⇌ CC(C)CC(=O)SCOc1cccc([N+](=O)[O-])c1 + water, O: nitration of the aromatic ring with nitric acid; -28.8
- CC(C)CC(=O)SCOc1ccccc1 + chlorine, ClCl ⇌ CC(C)(Cl)CC(=O)SCOc1ccccc1 + hydrogen chloride, Cl: chlorination of a saturated carbon; -32.0
- CC(C)CC(=O)SCOc1ccccc1 + chlorine, ClCl ⇌ CC(C)CC(=O)SCOc1ccc(Cl)cc1 + hydrogen chloride, Cl: chlorination of the aromatic ring; -29.0
- CC(C)CC(=O)SCOc1ccccc1 + nitric acid, O[N+](=O)[O-] ⇌ CC(C)CC(=O)SCOc1ccc([N+](=O)[O-])cc1 + water, O: nitration of the aromatic ring with nitric acid; -31.4
- CC(C)CC(=O)SCOc1ccccc1 + hydrogen peroxide, OO ⇌ CC(C)CC(=O)S(=O)COc1ccccc1 + water, O: oxidation of the sulfur atom with hydrogen peroxide; -41.2
- COC=CCF + hydrogen chloride, Cl ⇌ COCC(Cl)CF: addition of hydrogen chloride to the C=C bond; -10.5
- COC=CCF + hydrogen bromide, Br ⇌ COCC(Br)CF: addition of hydrogen bromide to the C=C bond; -12.6
- COC=CCF + hydrogen, [H][H] ⇌ COCCCF: hydrogenation of the C=C bond; -26.2
- COC=CCF + hydrogen chloride, Cl ⇌ COC(Cl)CCF: addition of hydrogen chloride to the C=C bond; -16.5
- COC=CCF + water, O ⇌ COCC(O)CF: addition of water to the C=C bond; -7.7
- COC=CCF + water, O ⇌ COC(O)CCF: addition of water to the C=C bond; -16.0
- COC=CCF + chlorine, ClCl ⇌ COC=CC(F)Cl + hydrogen chloride, Cl: chlorination of a saturated carbon; -31.0
- COC=CCF + methane, C ⇌ methyl vinyl ether, C=COC + CCF: exchange of groups with methane; 2.9
- Clc1ccc(C2CC2)nc1 + hydrogen, [H][H] ⇌ CC(C)c1ccc(Cl)cn1: opening of the three-membered ring with hydrogen; -37.2
- Clc1ccc(C2CC2)nc1 + chlorine, ClCl ⇌ Clc1cnc(C2CC2)cc1Cl + hydrogen chloride, Cl: chlorination of the aromatic ring; -27.6
- Clc1ccc(C2CC2)nc1 + hydrogen, [H][H] ⇌ CCCc1ccc(Cl)cn1: opening of the three-membered ring with hydrogen; -35.9
- Clc1ccc(C2CC2)nc1 + chlorine, ClCl ⇌ Clc1cnc(C2CC2)c(Cl)c1 + hydrogen chloride, Cl: chlorination of the aromatic ring; -29.4
- Clc1ccc(C2CC2)nc1 + chlorine, ClCl ⇌ Clc1ccc(C2CC2Cl)nc1 + hydrogen chloride, Cl: chlorination of a saturated carbon; -29.9
- Clc1ccc(C2CC2)nc1 + chlorine, ClCl ⇌ Clc1ccc(C2(Cl)CC2)nc1 + hydrogen chloride, Cl: chlorination of a saturated carbon; -29.8
- Clc1ccc(C2CC2)nc1 + nitric acid, O[N+](=O)[O-] ⇌ O=[N+]([O-])c1nc(C2CC2)ccc1Cl + water, O: nitration of the aromatic ring with nitric acid; -25.8
- Clc1ccc(C2CC2)nc1 + nitric acid, O[N+](=O)[O-] ⇌ O=[N+]([O-])c1cc(Cl)cnc1C1CC1 + water, O: nitration of the aromatic ring with nitric acid; -26.1
- Cc1cccnc1N(C)C + nitric acid, O[N+](=O)[O-] ⇌ Cc1c([N+](=O)[O-])ccnc1N(C)C + water, O: nitration of the aromatic ring with nitric acid; -27.2
- Cc1cccnc1N(C)C + chlorine, ClCl ⇌ Cc1cccnc1N(C)CCl + hydrogen chloride, Cl: chlorination of a saturated carbon; -32.7
- Cc1cccnc1N(C)C + chlorine, ClCl ⇌ Cc1c(Cl)ccnc1N(C)C + hydrogen chloride, Cl: chlorination of the aromatic ring; -30.0
- Cc1cccnc1N(C)C + chlorine, ClCl ⇌ Cc1cc(Cl)cnc1N(C)C + hydrogen chloride, Cl: chlorination of the aromatic ring; -28.7
- Cc1cccnc1N(C)C + nitric acid, O[N+](=O)[O-] ⇌ Cc1cc([N+](=O)[O-])cnc1N(C)C + water, O: nitration of the aromatic ring with nitric acid; -30.4
- Cc1cccnc1N(C)C + chlorine, ClCl ⇌ CN(C)c1ncccc1CCl + hydrogen chloride, Cl: chlorination of a saturated carbon; -27.3